**Bond strengths of O=C(OCS)C(O)Cl, computed (isolated molecules, 298.15 K, some bonds left out, from a machine-learned potential, ±1.9 kJ/mol)**

bond: radicals formed; bond dissociation enthalpy (kJ/mol)
- O-H: [O]C(Cl)C(=O)OCS + hydrogen atom, [H]; 465
- C-O: O=[C]C(O)Cl + [O]CS; 424
- C-H: O=C(O[CH]S)C(O)Cl + hydrogen atom, [H]; 408
- C-O: O=C([CH]Cl)OCS + hydroxyl radical, [OH]; 378
- C-C: O=[C]OCS + O[CH]Cl; 369
- S-H: O=C(OC[S])C(O)Cl + hydrogen atom, [H]; 368
- C-H: O=C(OCS)[C](O)Cl + hydrogen atom, [H]; 363
- C-S: [CH2]OC(=O)C(O)Cl + sulfanyl radical, [SH]; 313
- C-Cl: O=C([CH]O)OCS + chlorine atom, [Cl]; 288